Calculated reaction enthalpies from bond strengths (isolated molecules, 298.15 K, bond dissociation enthalpies in kJ/mol, ±2 kJ/mol)

CC(C)(CO)C1CC1 + hydrogen chloride (Cl) → CC(C)(CO)C1(Cl)CC1 + hydrogen ([H][H])
Broken: C-H in CC(C)(CO)C1CC1 441.0, Cl-H in hydrogen chloride (Cl) 431.1
Formed: C-Cl in CC(C)(CO)C1(Cl)CC1 371.8, H-H in hydrogen ([H][H]) 435.4
ΔH = 872.1 - 807.2 = 64.9 kJ/mol

CC(=O)CCC(N)C#N + hydrogen ([H][H]) → acetone (CC(C)=O) + CC(N)C#N
Broken: C-C in CC(=O)CCC(N)C#N 363.3, H-H in hydrogen ([H][H]) 435.4
Formed: C-H in acetone (CC(C)=O) 403.2, C-H in CC(N)C#N 432.6
ΔH = 798.7 - 835.8 = -37.1 kJ/mol